Conformers of O/N=C/OB(O)Nc1nnno1 (computed, isolated molecules, atoms numbered as in the SMILES, hydrogens last, machine-learned potential, ±0.004 eV)

conformer: shape, ΔE (eV)
1: H13-O1-N2-C3 -180°; N2-C3-O4-B5 0°; C3-O4-B5-O6 -180°; O4-B5-O6-H15 -180°; O4-B5-N7-C8 -180°; hydrogen bond O6-H···N9 1.97 Å; hydrogen bond N7-H···N2 2.04 Å, 0.000
2: H13-O1-N2-C3 -180°; N2-C3-O4-B5 0°; C3-O4-B5-O6 0°; O4-B5-O6-H15 0°; O4-B5-N7-C8 -1°; hydrogen bond O6-H···N2 1.92 Å, 0.121
3: H13-O1-N2-C3 -179°; N2-C3-O4-B5 -178°; C3-O4-B5-O6 1°; O4-B5-O6-H15 -180°; O4-B5-N7-C8 -180°, 0.191
4: H13-O1-N2-C3 -178°; N2-C3-O4-B5 41°; C3-O4-B5-O6 -144°; O4-B5-O6-H15 8°; O4-B5-N7-C8 13°, 0.332

16
O/N=C/OB(O)Nc1nnno1 conformer 1, 0.000 eV
O -1.190 -1.021 3.405
N -0.683 -0.491 2.208
C -0.154 0.643 2.438
O 0.416 1.394 1.486
B 0.539 1.114 0.137
O 1.159 2.042 -0.602
N 0.017 -0.118 -0.412
C 0.109 -0.446 -1.714
N 0.656 0.276 -2.664
N 0.497 -0.485 -3.786
N -0.083 -1.562 -3.570
O -0.378 -1.591 -2.144
H -1.556 -1.862 3.124
H -0.126 1.086 3.425
H 1.215 1.797 -1.538
H -0.438 -0.776 0.207

16
O/N=C/OB(O)Nc1nnno1 conformer 2, 0.121 eV
O -0.779 -3.574 -1.814
N -0.392 -2.620 -0.865
C -0.563 -1.448 -1.329
O -0.269 -0.347 -0.620
B 0.245 -0.359 0.665
O 0.517 -1.457 1.392
N 0.513 0.913 1.275
C 0.356 2.167 0.791
N 0.668 3.261 1.440
N 0.337 4.255 0.564
N -0.128 3.832 -0.509
O -0.139 2.382 -0.409
H -0.612 -4.403 -1.362
H -0.955 -1.253 -2.319
H 0.305 -2.258 0.892
H 0.896 0.908 2.207

16
O/N=C/OB(O)Nc1nnno1 conformer 3, 0.191 eV
O 0.318 -0.544 4.599
N -0.124 0.297 3.565
C 0.159 -0.234 2.450
O -0.191 0.451 1.334
B 0.032 -0.068 0.089
O 0.590 -1.285 -0.077
N -0.382 0.804 -0.985
C -0.296 0.572 -2.310
N -0.678 1.387 -3.261
N -0.383 0.701 -4.404
N 0.122 -0.412 -4.217
O 0.212 -0.564 -2.747
H 0.046 -0.061 5.381
H 0.659 -1.187 2.334
H 0.702 -1.554 -0.992
H -0.787 1.698 -0.757

16
O/N=C/OB(O)Nc1nnno1 conformer 4, 0.332 eV
O -1.628 0.822 2.383
N -0.366 0.562 1.829
C -0.093 1.437 0.954
O 1.096 1.369 0.311
B 1.653 0.196 -0.132
O 2.994 0.020 -0.092
N 0.910 -0.890 -0.718
C -0.364 -0.890 -1.167
N -1.170 0.130 -1.297
N -2.315 -0.430 -1.797
N -2.227 -1.659 -1.971
O -0.896 -2.037 -1.550
H -1.712 0.128 3.039
H -0.724 2.274 0.693
H 3.441 0.725 0.379
H 1.401 -1.757 -0.862